Bond strengths of NC1CCCC(Cc2ccccc2)N1, computed (gas phase, 298.15 K, from a machine-learned potential, ±2 kJ/mol)

bond: radicals formed; bond dissociation enthalpy (kJ/mol)
- C-H: NC1CCCC(Cc2cc[c]cc2)N1 + [H] (hydrogen atom); 472.3
- C-H: NC1CCCC(Cc2[c]cccc2)N1 + [H] (hydrogen atom); 470.6
- C-H: NC1CCCC(Cc2c[c]ccc2)N1 + [H] (hydrogen atom); 470.6
- C-C: [CH2]C1CCCC(N)N1 + [c]1ccccc1 (phenyl radical); 438.2
- N-H: [NH]C1CCCC(Cc2ccccc2)N1 + [H] (hydrogen atom); 425.9
- C-H: NC1[CH]CCC(Cc2ccccc2)N1 + [H] (hydrogen atom); 421.6
- C-H: NC1CC[CH]C(Cc2ccccc2)N1 + [H] (hydrogen atom); 421.6
- C-H: NC1C[CH]CC(Cc2ccccc2)N1 + [H] (hydrogen atom); 413.7
- N-H: NC1CCCC(Cc2ccccc2)[N]1 + [H] (hydrogen atom); 401.8
- C-H: N[C]1CCCC(Cc2ccccc2)N1 + [H] (hydrogen atom); 384.9
- C-H: NC1CCC[C](Cc2ccccc2)N1 + [H] (hydrogen atom); 382.2
- C-H: NC1CCCC([CH]c2ccccc2)N1 + [H] (hydrogen atom); 381.3
- C-N: [NH2] (amino radical) + [CH]1CCCC(Cc2ccccc2)N1; 348.6
- C-C: NC1CCC[CH]N1 + [CH2]c1ccccc1 (benzyl radical); 304.2